# Enthalpies of isomers (computed, isolated molecules, 298.15 K)

## C10H14N2O (±0.02 eV)

isomer: relative enthalpy (eV)
C=C[C@](N)(O)Cc1ccc(N)cc1: 0.000
C=CCC[C@](N)(O)c1ccncc1: 0.327

## C5H10FN3O2 (±0.02 eV)

CC(=O)NCNC(=O)NCF: 0.000
CC(=O)N[C@H](N)C(=O)NCF: 0.180
CC(=O)NCNC(=O)[C@H](N)F: 0.233
CN[C@]1([N+](=O)[O-])CC[C@@H](F)N1: 3.741

## C10H8N2O2 (±0.03 eV)

NC(=O)c1c[nH]c2cc(C=O)ccc12: 0.000
C=Cc1nc2ccc(C(=O)O)cc2[nH]1: 0.045
C=Cc1ccc2nc(C(=O)O)[nH]c2c1: 0.154
CC(=O)c1nc2ccc(C=O)cc2[nH]1: 0.299
CC(=O)c1ccc2nc(C=O)[nH]c2c1: 0.413
Cc1ccc2ccc([N+](=O)[O-])cc2n1: 2.984

## C6H8O2 (±0.008 eV)

C#C[C@H]1C[C@@H](O)CO1: 0.000
C#C[C@H]1C[C@H](O)CO1: 0.014

## C8H9F3O4 (±0.03 eV)

CC(=O)C[C@H]1COC(=O)[C@@H]1OC(F)(F)F: 0.000
C=C(CO/C=C/OC(F)(F)F)CC(=O)O: 1.297
C=C(CO/C=C\OC(C)=O)OC(F)(F)F: 1.653

## C9H15NO2 (±0.02 eV)

CC(C)(C)[C@H](C=O)/C=C/C(N)=O: 0.000
C=CC/C=C/C(=O)OCN(C)C: 1.215